Bond lengths and angles, calculated (gas phase, atoms numbered as in the SMILES, hydrogens last)

C=C(C(F)F)[C@]1(C)NC[C@H](Br)[C@H](OC)S[C@H]2[C@@H](OC)[C@@]21CC

bond,length (Å)
C1=C2,1.334
C2-C3,1.507
C3-F4,1.374
C3-F5,1.357
C2-C6,1.538
C6-C7,1.535
C6-N8,1.472
N8-C9,1.455
C9-C10,1.550
C10-Br11,1.970
C10-C12,1.526
C12-O13,1.396
O13-C14,1.416
C12-S15,1.835
S15-C16,1.770
C16-C17,1.501
C17-O18,1.389
O18-C19,1.418
C17-C20,1.508
C20-C21,1.524
C21-C22,1.529
C20-C6,1.550
C20-C16,1.537
C1-H23,1.079
C1-H24,1.080
C3-H25,1.085
C7-H26,1.089
C7-H27,1.086
C7-H28,1.089
N8-H29,1.009
C9-H30,1.089
C9-H31,1.083
C10-H32,1.082
C12-H33,1.094
C14-H34,1.093
C14-H35,1.091
C14-H36,1.085
C16-H37,1.081
C17-H38,1.084
C19-H39,1.086
C19-H40,1.093
C19-H41,1.092
C21-H42,1.093
C21-H43,1.090
C22-H44,1.087
C22-H45,1.090
C22-H46,1.085

angle,value (degrees)
C1-C2-C3,117.8
C1-C2-C6,122.4
C3-C2-C6,119.7
C2-C3-F4,110.1
C2-C3-F5,111.2
F4-C3-F5,105.7
C2-C6-C7,106.1
C2-C6-N8,110.0
C2-C6-C20,112.9
C7-C6-N8,104.2
C7-C6-C20,112.0
N8-C6-C20,111.2
C6-N8-C9,122.9
N8-C9-C10,117.5

C=C(C(F)F)[C@]1(C)NC[C@H](Br)[C@@H](OC)S[C@H]2[C@H](OC)[C@@]21CC

bond,length (Å)
C1=C2,1.331
C2-C3,1.506
C3-F4,1.375
C3-F5,1.356
C2-C6,1.530
C6-C7,1.537
C6-N8,1.477
N8-C9,1.455
C9-C10,1.545
C10-Br11,1.938
C10-C12,1.538
C12-O13,1.409
O13-C14,1.415
C12-S15,1.819
S15-C16,1.762
C16-C17,1.492
C17-O18,1.385
O18-C19,1.417
C17-C20,1.511
C20-C21,1.523
C21-C22,1.526
C20-C6,1.564
C20-C16,1.527
C1-H23,1.079
C1-H24,1.079
C3-H25,1.084
C7-H26,1.089
C7-H27,1.085
C7-H28,1.087
N8-H29,1.010
C9-H30,1.091
C9-H31,1.090
C10-H32,1.089
C12-H33,1.096
C14-H34,1.093
C14-H35,1.086
C14-H36,1.091
C16-H37,1.082
C17-H38,1.088
C19-H39,1.093
C19-H40,1.086
C19-H41,1.093
C21-H42,1.089
C21-H43,1.092
C22-H44,1.088
C22-H45,1.090
C22-H46,1.090

angle,value (degrees)
C1-C2-C3,118.7
C1-C2-C6,123.8
C3-C2-C6,117.4
C2-C3-F4,109.1
C2-C3-F5,111.6
F4-C3-F5,105.8
C2-C6-C7,108.1
C2-C6-N8,106.9
C2-C6-C20,112.0
C7-C6-N8,110.1
C7-C6-C20,112.1
N8-C6-C20,107.5
C6-N8-C9,117.6
N8-C9-C10,119.3

C=C(C(F)F)N1SC[C@H](Br)[C@H]1OC(=O)c1ccco1

bond,length (Å)
C1=C2,1.340
C2-C3,1.501
C3-F4,1.357
C3-F5,1.364
C2-N6,1.385
N6-S7,1.739
S7-C8,1.810
C8-C9,1.520
C9-Br10,1.937
C9-C11,1.518
C11-O12,1.451
O12-C13,1.351
C13=O14,1.204
C13-C15,1.462
C15:C16,1.362
C16:C17,1.425
C17:C18,1.359
C18:O19,1.351
C11-N6,1.419
O19:C15,1.357
C1-H20,1.078
C1-H21,1.079
C3-H22,1.087
C8-H23,1.086
C8-H24,1.089
C9-H25,1.084
C11-H26,1.085
C16-H27,1.075
C17-H28,1.075
C18-H29,1.074

angle,value (degrees)
C1-C2-C3,118.2
C1-C2-N6,124.7
C3-C2-N6,116.9
C2-C3-F4,111.3
C2-C3-F5,111.5
F4-C3-F5,106.3
C2-N6-S7,117.8
C2-N6-C11,123.6
S7-N6-C11,112.7
N6-S7-C8,91.9
S7-C8-C9,105.7
C8-C9-Br10,111.7
C8-C9-C11,105.3
Br10-C9-C11,109.4

C=C(C(F)F)N1SC[C@H](Br)[C@@H]1OC(=O)c1ccco1

bond,length (Å)
C1=C2,1.333
C2-C3,1.510
C3-F4,1.351
C3-F5,1.372
C2-N6,1.419
N6-S7,1.736
S7-C8,1.827
C8-C9,1.519
C9-Br10,1.933
C9-C11,1.521
C11-O12,1.417
O12-C13,1.355
C13=O14,1.202
C13-C15,1.459
C15:C16,1.362
C16:C17,1.424
C17:C18,1.359
C18:O19,1.351
C11-N6,1.451
O19:C15,1.357
C1-H20,1.077
C1-H21,1.078
C3-H22,1.088
C8-H23,1.086
C8-H24,1.086
C9-H25,1.087
C11-H26,1.084
C16-H27,1.075
C17-H28,1.075
C18-H29,1.074

angle,value (degrees)
C1-C2-C3,120.8
C1-C2-N6,125.9
C3-C2-N6,113.0
C2-C3-F4,110.9
C2-C3-F5,109.8
F4-C3-F5,106.2
C2-N6-S7,117.6
C2-N6-C11,117.4
S7-N6-C11,107.8
N6-S7-C8,94.7
S7-C8-C9,103.9
C8-C9-Br10,112.2
C8-C9-C11,107.1
Br10-C9-C11,113.5

C=C(C(N)=O)[C@]1(Cl)CCC[C@H]2SCCCCC[C@H]21

bond,length (Å)
C1=C2,1.333
C2-C3,1.511
C3-N4,1.354
C3=O5,1.219
C2-C6,1.516
C6-Cl7,1.840
C6-C8,1.523
C8-C9,1.529
C9-C10,1.525
C10-C11,1.526
C11-S12,1.809
S12-C13,1.808
C13-C14,1.542
C14-C15,1.535
C15-C16,1.533
C16-C17,1.529
C17-C18,1.538
C18-C6,1.542
C18-C11,1.541
C1-H19,1.080
C1-H20,1.081
N4-H21,1.004
N4-H22,1.004
C8-H23,1.089
C8-H24,1.091
C9-H25,1.091
C9-H26,1.090
C10-H27,1.093
C10-H28,1.090
C11-H29,1.093
C13-H30,1.090
C13-H31,1.091
C14-H32,1.092
C14-H33,1.091
C15-H34,1.092
C15-H35,1.092
C16-H36,1.095
C16-H37,1.093
C17-H38,1.090
C17-H39,1.090
C18-H40,1.087

angle,value (degrees)
C1-C2-C3,117.1
C1-C2-C6,124.6
C3-C2-C6,118.3
C2-C3-N4,115.8
C2-C3-O5,121.5
N4-C3-O5,122.6
C2-C6-Cl7,105.5
C2-C6-C8,114.1
C2-C6-C18,110.4
Cl7-C6-C8,106.7
Cl7-C6-C18,108.8
C8-C6-C18,110.9
C6-C8-C9,111.6
C8-C9-C10,111.4

C=C(C(N)=O)[C@]1(Cl)CCC[C@H]2SCCCCC[C@@H]21

bond,length (Å)
C1=C2,1.336
C2-C3,1.517
C3-N4,1.355
C3=O5,1.219
C2-C6,1.516
C6-Cl7,1.844
C6-C8,1.527
C8-C9,1.522
C9-C10,1.520
C10-C11,1.534
C11-S12,1.827
S12-C13,1.811
C13-C14,1.535
C14-C15,1.525
C15-C16,1.523
C16-C17,1.528
C17-C18,1.544
C18-C6,1.551
C18-C11,1.545
C1-H19,1.076
C1-H20,1.080
N4-H21,1.004
N4-H22,1.004
C8-H23,1.092
C8-H24,1.088
C9-H25,1.092
C9-H26,1.090
C10-H27,1.095
C10-H28,1.090
C11-H29,1.091
C13-H30,1.087
C13-H31,1.090
C14-H32,1.094
C14-H33,1.092
C15-H34,1.092
C15-H35,1.092
C16-H36,1.093
C16-H37,1.094
C17-H38,1.089
C17-H39,1.088
C18-H40,1.095

angle,value (degrees)
C1-C2-C3,114.1
C1-C2-C6,125.1
C3-C2-C6,120.5
C2-C3-N4,117.5
C2-C3-O5,120.5
N4-C3-O5,122.0
C2-C6-Cl7,108.3
C2-C6-C8,109.9
C2-C6-C18,116.8
Cl7-C6-C8,106.6
Cl7-C6-C18,104.8
C8-C6-C18,109.8
C6-C8-C9,109.2
C8-C9-C10,109.9